Effects of one substituent, computed (gas phase, 298.15 K, machine-learned potential, ±0.5 kcal/mol)

Deprotonation enthalpy

| substituent | molecule | product | deprotonation enthalpy (kcal/mol) |
| --- | --- | --- | --- |
| nitro | CCNC[N+](=O)[O-] | CCN[CH-][N+](=O)[O-] | 356.9 |
| formyl | CCNCC=O | CCN[CH-]C=O | 361.3 |
| acetyl | CCNCC(C)=O | CCN[CH-]C(C)=O | 363.9 |
| carboxy | CCNCC(=O)O | CCN[CH-]C(=O)O | 367.7 |
| methylsulfonyl | CCNCS(C)(=O)=O | CCN[CH-]S(C)(=O)=O | 369.7 |
| methoxycarbonyl | CCNCC(=O)OC | CCN[CH-]C(=O)OC | 370.6 |
| cyano | CCNCC#N | CCN[CH-]C#N | 374.2 |
| carbamoyl | CCNCC(N)=O | CCN[CH-]C(N)=O | 376.4 |

| substituent | molecule | product | deprotonation enthalpy (kcal/mol) |
| --- | --- | --- | --- |
| carboxymethyl | C=C(C)C(O)C(=O)CCC(=O)O | C=C(C)[C-](O)C(=O)CCC(=O)O | 333.2 |
| nitro | C=C(C)C(O)C(=O)C[N+](=O)[O-] | C=C(C)[C-](O)C(=O)C[N+](=O)[O-] | 337.2 |
| dihydroxyboryl | C=C(C)C(O)C(=O)CB(O)O | C=C(C)[C-](O)C(=O)CB(O)O | 343.6 |
| 4-(trifluoromethyl)phenyl | C=C(C)C(O)C(=O)Cc1ccc(C(F)(F)F)cc1 | C=C(C)[C-](O)C(=O)Cc1ccc(C(F)(F)F)cc1 | 343.6 |
| hydroxy | C=C(C)C(O)C(=O)CO | C=C(C)[C-](O)C(=O)CO | 344.2 |
| 4-chlorophenyl | C=C(C)C(O)C(=O)Cc1ccc(Cl)cc1 | C=C(C)[C-](O)C(=O)Cc1ccc(Cl)cc1 | 346.5 |
| fluoromethyl | C=C(C)C(O)C(=O)CCF | C=C(C)[C-](O)C(=O)CCF | 350.4 |
| ethyl | C=C(C)C(O)C(=O)CCC | C=C(C)[C-](O)C(=O)CCC | 353.1 |
| cyclopropyl | C=C(C)C(O)C(=O)CC1CC1 | C=C(C)[C-](O)C(=O)CC1CC1 | 353.2 |
| H | C=C(C)C(O)C(C)=O | C=C(C)[C-](O)C(C)=O | 353.6 |
| methyl | C=C(C)C(O)C(=O)CC | C=C(C)[C-](O)C(=O)CC | 354.0 |

Proton affinity

| substituent | molecule | product | proton affinity (kcal/mol) |
| --- | --- | --- | --- |
| nitro | O=C(OC[N+](=O)[O-])C(O)CO | O=[N+]([O-])COC(=[OH+])C(O)CO | 191.1 |
| cyano | N#CCOC(=O)C(O)CO | N#CCOC(=[OH+])C(O)CO | 191.9 |
| trifluoromethyl | O=C(OCC(F)(F)F)C(O)CO | OCC(O)C(=[OH+])OCC(F)(F)F | 194.4 |
| fluoro | O=C(OCF)C(O)CO | OCC(O)C(=[OH+])OCF | 195.2 |
| chloro | O=C(OCCl)C(O)CO | OCC(O)C(=[OH+])OCCl | 196.1 |
| bromo | O=C(OCBr)C(O)CO | OCC(O)C(=[OH+])OCBr | 196.4 |
| methylsulfonyl | CS(=O)(=O)COC(=O)C(O)CO | CS(=O)(=O)COC(=[OH+])C(O)CO | 196.7 |
| formyl | O=CCOC(=O)C(O)CO | O=CCOC(=[OH+])C(O)CO | 199.5 |
| ethynyl | C#CCOC(=O)C(O)CO | C#CCOC(=[OH+])C(O)CO | 200.1 |
| carboxy | O=C(O)COC(=O)C(O)CO | O=C(O)COC(=[OH+])C(O)CO | 200.7 |
| hydroxy | O=C(OCO)C(O)CO | OCOC(=[OH+])C(O)CO | 200.9 |
| carbamoyl | NC(=O)COC(=O)C(O)CO | NC(=O)COC(=[OH+])C(O)CO | 201.4 |
| H | COC(=O)C(O)CO | COC(=[OH+])C(O)CO | 201.5 |
| mercapto | O=C(OCS)C(O)CO | OCC(O)C(=[OH+])OCS | 201.9 |
| acetoxy | CC(=O)OCOC(=O)C(O)CO | CC(=O)OCOC(=[OH+])C(O)CO | 201.9 |
| methoxycarbonyl | COC(=O)COC(=O)C(O)CO | COC(=O)COC(=[OH+])C(O)CO | 202.8 |
| ethyl | CCCOC(=O)C(O)CO | CCCOC(=[OH+])C(O)CO | 203.5 |
| acetyl | CC(=O)COC(=O)C(O)CO | CC(=O)COC(=[OH+])C(O)CO | 203.5 |
| methyl | CCOC(=O)C(O)CO | CCOC(=[OH+])C(O)CO | 203.5 |
| methylthio | CSCOC(=O)C(O)CO | CSCOC(=[OH+])C(O)CO | 203.6 |
| vinyl | C=CCOC(=O)C(O)CO | C=CCOC(=[OH+])C(O)CO | 204.1 |
| methoxy | COCOC(=O)C(O)CO | COCOC(=[OH+])C(O)CO | 204.4 |
| isopropyl | CC(C)COC(=O)C(O)CO | CC(C)COC(=[OH+])C(O)CO | 205.3 |
| tert-butyl | CC(C)(C)COC(=O)C(O)CO | CC(C)(C)COC(=[OH+])C(O)CO | 205.4 |
| phenyl | O=C(OCc1ccccc1)C(O)CO | OCC(O)C(=[OH+])OCc1ccccc1 | 205.5 |
| hydroxymethyl | O=C(OCCO)C(O)CO | OCCOC(=[OH+])C(O)CO | 205.8 |
| cyclopropyl | O=C(OCC1CC1)C(O)CO | OCC(O)C(=[OH+])OCC1CC1 | 205.9 |
| benzyl | O=C(OCCc1ccccc1)C(O)CO | OCC(O)C(=[OH+])OCCc1ccccc1 | 208.5 |